Conformers (calculated, gas phase, atoms numbered as in the SMILES, hydrogens last, ±0.4 kJ/mol)

O=C(Cc1ccncc1)[C@H](O)S:

conformer,shape,relative energy (kJ/mol)
1,O1-C2-C3-C4 57°; C2-C3-C4-C5 -70°; O1-C2-C10-O11 15°; C2-C10-O11-H20 -18°; C2-C10-S12-H21 51°; hydrogen bond O11-H···O1 2.04 Å,0.0
2,O1-C2-C3-C4 -100°; C2-C3-C4-C5 63°; O1-C2-C10-O11 19°; C2-C10-O11-H20 -21°; C2-C10-S12-H21 55°; hydrogen bond O11-H···O1 2.06 Å,0.1
3,O1-C2-C3-C4 -120°; C2-C3-C4-C5 -110°; O1-C2-C10-O11 16°; C2-C10-O11-H20 -19°; C2-C10-S12-H21 55°; hydrogen bond O11-H···O1 2.04 Å,0.2
4,O1-C2-C3-C4 -128°; C2-C3-C4-C5 -105°; O1-C2-C10-O11 10°; C2-C10-O11-H20 -19°; C2-C10-S12-H21 -172°; hydrogen bond O11-H···O1 2.04 Å,3.6

CC#CC[C@H](O)[C@H](O)C(N)=O:

conformer,shape,relative energy (kJ/mol)
1,C3-C4-C5-O6 -55°; C4-C5-O6-H18 48°; C4-C5-C7-O8 -51°; C5-C7-O8-H20 -130°; C5-C7-C9-N10 -54°; hydrogen bond O8-H···O11 1.92 Å; hydrogen bond N10-H···O6 2.02 Å,0.0
2,C3-C4-C5-O6 53°; C4-C5-O6-H18 -40°; C4-C5-C7-O8 -51°; C5-C7-O8-H20 -131°; C5-C7-C9-N10 -52°; hydrogen bond O8-H···O11 1.92 Å; hydrogen bond N10-H···O6 2.02 Å,0.1
3,C3-C4-C5-O6 -53°; C4-C5-O6-H18 46°; C4-C5-C7-O8 66°; C5-C7-O8-H20 44°; C5-C7-C9-N10 123°; hydrogen bond O8-H···O6 2.15 Å,6.4
4,C3-C4-C5-O6 173°; C4-C5-O6-H18 -174°; C4-C5-C7-O8 176°; C5-C7-O8-H20 -121°; C5-C7-C9-N10 -73°; hydrogen bond O6-H···O8 2.23 Å; hydrogen bond O8-H···O11 1.92 Å,7.2

CC#CC[C@H](O)[C@@H](O)C(N)=O:

conformer,shape,relative energy (kJ/mol)
1,C3-C4-C5-O6 -57°; C4-C5-O6-H18 49°; C4-C5-C7-O8 -68°; C5-C7-O8-H20 129°; C5-C7-C9-N10 57°; hydrogen bond O8-H···O11 1.94 Å; hydrogen bond N10-H···O6 2.07 Å,0.0
2,C3-C4-C5-O6 -57°; C4-C5-O6-H18 50°; C4-C5-C7-O8 170°; C5-C7-O8-H20 -39°; C5-C7-C9-N10 -111°; hydrogen bond O8-H···O6 2.05 Å,6.9
3,C3-C4-C5-O6 -56°; C4-C5-O6-H18 49°; C4-C5-C7-O8 171°; C5-C7-O8-H20 -39°; C5-C7-C9-N10 -111°; hydrogen bond O8-H···O6 2.06 Å,7.0
4,C3-C4-C5-O6 -55°; C4-C5-O6-H18 49°; C4-C5-C7-O8 71°; C5-C7-O8-H20 34°; C5-C7-C9-N10 -130°; hydrogen bond O8-H···O6 2.05 Å,7.9
5,C3-C4-C5-O6 -178°; C4-C5-O6-H18 161°; C4-C5-C7-O8 59°; C5-C7-O8-H20 43°; C5-C7-C9-N10 -154°,8.4